Vibrations, calculated (gas phase, harmonic)

CO[C@@H]1[C@@H]([C@H](C)C#Cn2ccnc2)c2cncnc2N1[Si](C)(C)C, C17H23N5OSi

Harmonic vibrations (cm^-1): 14, 31, 42, 47, 58, 76, 81, 95, 112, 127, 129, 151, 162, 165, 173, 183, 187, 190, 194, 212, 225, 242, 249, 270, 287, 299, 324, 377, 399, 408, 445, 451, 496, 508, 546, 554, 586, 612, 623, 638, 659, 659, 681, 704, 704, 726, 738, 768, 775, 804, 811, 833, 850, 864, 870, 872, 879, 904, 906, 941, 950, 971, 999, 1008, 1028, 1036, 1054, 1076, 1097, 1111, 1126, 1129, 1140, 1157, 1181, 1204, 1222, 1236, 1259, 1267, 1271, 1286, 1288, 1294, 1304, 1308, 1321, 1328, 1353, 1373, 1385, 1405, 1414, 1435, 1450, 1452, 1462, 1464, 1465, 1470, 1476, 1481, 1498, 1500, 1507, 1511, 1518, 1531, 1553, 1612, 1645, 2344, 3020, 3027, 3028, 3029, 3032, 3044, 3072, 3085, 3095, 3106, 3108, 3110, 3120, 3122, 3125, 3130, 3134, 3148, 3170, 3183, 3260, 3264, 3292
Zero-point energy: 239.6 kcal/mol
Entropy at 298.15 K (vibrations below 60 cm^-1 counted as 60): 703.8 J/(mol K)
Rotational constants (GHz): 0.281, 0.210, 0.176

CO[C@@H]1[C@@H](C(C)C)[C@@H](SC)[C@]1([C@@H](C)[C@H](/C=N/O)B(O)O)C(F)(F)F, C14H25BF3NO4S

Harmonic vibrations (cm^-1): 28, 41, 43, 55, 70, 76, 91, 98, 103, 107, 113, 132, 139, 158, 167, 182, 194, 201, 207, 215, 222, 234, 243, 248, 252, 266, 279, 298, 316, 323, 330, 342, 359, 376, 392, 395, 406, 448, 474, 526, 534, 560, 563, 578, 588, 625, 639, 670, 687, 718, 730, 747, 778, 841, 867, 904, 918, 935, 960, 972, 975, 975, 981, 990, 1014, 1017, 1026, 1034, 1038, 1049, 1069, 1094, 1136, 1142, 1154, 1158, 1176, 1181, 1186, 1198, 1201, 1209, 1219, 1226, 1248, 1252, 1281, 1283, 1298, 1313, 1328, 1350, 1354, 1360, 1368, 1370, 1400, 1403, 1410, 1415, 1421, 1428, 1437, 1461, 1474, 1484, 1490, 1491, 1498, 1503, 1509, 1512, 1516, 1516, 1531, 1662, 2999, 3015, 3026, 3030, 3032, 3045, 3048, 3060, 3064, 3066, 3078, 3088, 3090, 3098, 3107, 3115, 3116, 3134, 3136, 3143, 3144, 3154, 3675, 3843, 3846
Zero-point energy: 250.1 kcal/mol
Entropy at 298.15 K (vibrations below 60 cm^-1 counted as 60): 741.3 J/(mol K)
Rotational constants (GHz): 0.245, 0.206, 0.175

CO[C@@H]1[C@@H](C(C)C)[C@H](SC)[C@@]1([C@H](C)[C@@H](/C=N/O)B(O)O)C(F)(F)F, C14H25BF3NO4S

Harmonic vibrations (cm^-1): 33, 40, 47, 63, 70, 78, 88, 92, 103, 113, 114, 126, 140, 146, 163, 165, 178, 192, 200, 218, 229, 235, 243, 247, 263, 279, 281, 304, 322, 326, 333, 345, 355, 372, 393, 400, 449, 473, 484, 495, 530, 551, 555, 594, 643, 651, 699, 726, 733, 743, 755, 783, 812, 858, 882, 916, 932, 934, 957, 966, 970, 980, 990, 1001, 1010, 1024, 1037, 1044, 1059, 1077, 1092, 1105, 1126, 1137, 1147, 1155, 1156, 1175, 1185, 1190, 1202, 1207, 1219, 1225, 1233, 1259, 1267, 1279, 1289, 1312, 1319, 1332, 1345, 1361, 1363, 1382, 1391, 1400, 1407, 1422, 1423, 1430, 1443, 1471, 1475, 1482, 1487, 1489, 1498, 1502, 1506, 1509, 1512, 1520, 1522, 1696, 3005, 3019, 3026, 3027, 3030, 3044, 3046, 3053, 3059, 3063, 3071, 3079, 3100, 3106, 3111, 3114, 3131, 3136, 3146, 3147, 3149, 3172, 3680, 3734, 3841
Zero-point energy: 250.7 kcal/mol
Entropy at 298.15 K (vibrations below 60 cm^-1 counted as 60): 740.3 J/(mol K)
Rotational constants (GHz): 0.320, 0.163, 0.150

CO[C@@H]1[C@@H](C(C)C)[C@H](SC)[C@]1([C@@H](C)[C@@H](/C=N/O)B(O)O)C(F)(F)F, C14H25BF3NO4S

Harmonic vibrations (cm^-1): 32, 35, 50, 53, 62, 78, 86, 97, 107, 120, 123, 132, 140, 150, 156, 169, 173, 179, 185, 212, 218, 220, 236, 255, 274, 275, 278, 294, 303, 316, 320, 326, 354, 361, 386, 404, 414, 460, 501, 519, 533, 544, 551, 575, 601, 620, 674, 680, 688, 714, 733, 766, 811, 819, 866, 897, 929, 952, 966, 968, 972, 981, 983, 990, 1008, 1024, 1035, 1051, 1064, 1085, 1095, 1111, 1119, 1138, 1141, 1163, 1170, 1182, 1184, 1192, 1197, 1202, 1216, 1223, 1235, 1248, 1262, 1278, 1288, 1304, 1322, 1332, 1352, 1356, 1365, 1383, 1401, 1406, 1419, 1424, 1428, 1431, 1436, 1452, 1476, 1484, 1488, 1491, 1496, 1496, 1507, 1509, 1511, 1513, 1523, 1688, 2978, 2993, 2996, 3010, 3032, 3035, 3042, 3052, 3058, 3081, 3085, 3090, 3105, 3109, 3114, 3123, 3128, 3132, 3137, 3144, 3146, 3146, 3725, 3846, 3847
Zero-point energy: 250.1 kcal/mol
Entropy at 298.15 K (vibrations below 60 cm^-1 counted as 60): 745.5 J/(mol K)
Rotational constants (GHz): 0.270, 0.177, 0.161

CO[C@@H]1[C@@H]([C@@H](Cl)[C@@H](OC(=O)OCCB(O)O)SC)[C@@]1(F)Cl, C10H16BCl2FO6S

Harmonic vibrations (cm^-1): 35, 42, 43, 56, 68, 80, 93, 97, 103, 110, 121, 131, 140, 146, 154, 165, 186, 193, 219, 227, 235, 259, 305, 318, 351, 356, 382, 387, 421, 440, 461, 500, 520, 546, 595, 619, 654, 685, 717, 727, 759, 771, 780, 784, 838, 850, 908, 929, 954, 966, 986, 998, 1010, 1017, 1030, 1041, 1050, 1074, 1090, 1097, 1114, 1150, 1181, 1189, 1194, 1198, 1238, 1248, 1260, 1263, 1272, 1284, 1319, 1340, 1360, 1370, 1384, 1407, 1420, 1435, 1462, 1468, 1474, 1491, 1502, 1503, 1514, 1525, 1823, 3031, 3042, 3058, 3084, 3105, 3107, 3111, 3118, 3128, 3142, 3155, 3162, 3167, 3173, 3724, 3827
Zero-point energy: 173.5 kcal/mol
Entropy at 298.15 K (vibrations below 60 cm^-1 counted as 60): 683.1 J/(mol K)
Rotational constants (GHz): 0.327, 0.191, 0.169

CO[C@@H]1[C@@H]([C@H](Cl)[C@@H](OC(=O)OCCB(O)O)SC)[C@]1(F)Cl, C10H16BCl2FO6S

Harmonic vibrations (cm^-1): 16, 19, 23, 33, 41, 42, 61, 71, 84, 91, 109, 116, 120, 138, 156, 163, 175, 191, 200, 231, 235, 278, 291, 311, 319, 343, 384, 397, 414, 436, 445, 469, 500, 525, 546, 613, 624, 633, 653, 723, 735, 767, 776, 802, 815, 822, 921, 948, 976, 985, 991, 998, 1008, 1011, 1034, 1036, 1047, 1057, 1088, 1123, 1143, 1149, 1175, 1187, 1196, 1217, 1226, 1243, 1255, 1260, 1284, 1299, 1320, 1346, 1356, 1363, 1390, 1395, 1421, 1444, 1469, 1470, 1479, 1492, 1500, 1504, 1505, 1514, 1792, 3018, 3028, 3047, 3078, 3084, 3090, 3098, 3105, 3118, 3140, 3154, 3158, 3160, 3163, 3851, 3896
Zero-point energy: 172.6 kcal/mol
Entropy at 298.15 K (vibrations below 60 cm^-1 counted as 60): 707.5 J/(mol K)
Rotational constants (GHz): 0.515, 0.093, 0.084